# Calculated reaction thermochemistry (gas phase, 298.15 K, from a machine-learned potential, ±0.7 kcal/mol)

{"reaction": "C=C(c1ccccc1)C1CC1 + bromine, BrBr = BrCC(Br)(c1ccccc1)C1CC1", "reaction_enthalpy_kcal_per_mol": -26.2, "delta_g_kcal_per_mol": -14.2, "log10_k": 10.4}
{"reaction": "C=C(c1ccccc1)C1CC1 + hydrogen bromide, Br = CC(Br)(c1ccccc1)C1CC1", "reaction_enthalpy_kcal_per_mol": -15.7, "delta_g_kcal_per_mol": -4.4, "log10_k": 3.2}
{"reaction": "C=C(c1ccccc1)C1CC1 + nitric acid, O[N+](=O)[O-] = C=C(c1ccc([N+](=O)[O-])cc1)C1CC1 + water, O", "reaction_enthalpy_kcal_per_mol": -31.8, "delta_g_kcal_per_mol": -30.3, "log10_k": 22.2}
{"reaction": "C=C(c1ccccc1)C1CC1 + hydrogen chloride, Cl = CC(Cl)(c1ccccc1)C1CC1", "reaction_enthalpy_kcal_per_mol": -14.0, "delta_g_kcal_per_mol": -2.8, "log10_k": 2.1}
{"reaction": "C=CC(=CC(=C)C)C1CC1 + ethylene, C=C = C=C(C)C1CCCC=C1C1CC1", "reaction_enthalpy_kcal_per_mol": -38.6, "delta_g_kcal_per_mol": -24.7, "log10_k": 18.1}
{"reaction": "C=CC(=CC(=C)C)C1CC1 + chlorine, ClCl = C=CC(=CC(=C)C)C1CC1Cl + hydrogen chloride, Cl", "reaction_enthalpy_kcal_per_mol": -29.1, "delta_g_kcal_per_mol": -28.6, "log10_k": 20.9}
{"reaction": "C=CC(=CC(=C)C)C1CC1 + hydrogen bromide, Br = C=C(C)C=C(C(C)Br)C1CC1", "reaction_enthalpy_kcal_per_mol": -16.0, "delta_g_kcal_per_mol": -5.3, "log10_k": 3.9}
{"reaction": "C=CC(=CC(=C)C)C1CC1 + hydrogen bromide, Br = C=C(C)C=C(CCBr)C1CC1", "reaction_enthalpy_kcal_per_mol": -13.6, "delta_g_kcal_per_mol": -3.2, "log10_k": 2.4}
{"reaction": "C=CC(=CCCl)C1CC1 + chlorine, ClCl = C=CC(=CCCl)C1CC1Cl + hydrogen chloride, Cl", "reaction_enthalpy_kcal_per_mol": -28.7, "delta_g_kcal_per_mol": -28.1, "log10_k": 20.6}
{"reaction": "C=CC(=CCCl)C1CC1 + hydrogen, [H][H] = C=CC(=CCCl)CCC", "reaction_enthalpy_kcal_per_mol": -35.8, "delta_g_kcal_per_mol": -28.5, "log10_k": 20.9}
{"reaction": "C=CC(=CCCl)C1CC1 + hydrogen bromide, Br = C=CC(Br)(CCCl)C1CC1", "reaction_enthalpy_kcal_per_mol": -13.4, "delta_g_kcal_per_mol": -2.3, "log10_k": 1.7}
{"reaction": "C=CC(=CCCl)C1CC1 + ethylene, C=C = ClCC1CCCC=C1C1CC1", "reaction_enthalpy_kcal_per_mol": -41.5, "delta_g_kcal_per_mol": -27.7, "log10_k": 20.3}